Relaxed molecules: computed positions (Å); atoms in the order of the SMILES, hydrogens last

atom x y z
C1 -1.31 3.63 2.50
C2 -0.03 3.89 1.73
N3 -0.33 4.10 0.32
C4 -0.33 3.09 -0.47
C5 -0.06 1.69 -0.17
C6 -0.13 0.76 -1.14
C7 0.11 -0.67 -1.00
C8 0.02 -1.49 -2.13
C9 0.23 -2.86 -2.05
C10 0.55 -3.46 -0.83
C11 0.82 -4.94 -0.73
C12 0.64 -2.64 0.30
C13 0.42 -1.28 0.22
H14 -2.02 4.44 2.33
H15 -1.77 2.70 2.17
H16 -1.11 3.56 3.57
H17 0.69 3.08 1.89
H18 0.44 4.81 2.09
H19 -0.58 3.30 -1.51
H20 0.18 1.41 0.84
H21 -0.38 1.10 -2.15
H22 -0.23 -1.05 -3.09
H23 0.15 -3.47 -2.94
H24 0.42 -5.46 -1.60
H25 0.36 -5.36 0.16
H26 1.89 -5.13 -0.68
H27 0.88 -3.09 1.26
H28 0.49 -0.68 1.12

Bonds of each atom but hydrogen, with their lengths:
C1: C2 1.52, H14 1.09, H15 1.09, H16 1.09
C2: C1 1.52, N3 1.46, H17 1.10, H18 1.09
N3: C2 1.46, C4 1.28
C4: N3 1.28, C5 1.46, H19 1.09
C5: C4 1.46, C6 1.35, H20 1.08
C6: C5 1.35, C7 1.46, H21 1.09
C7: C6 1.46, C8 1.40, C13 1.40
C8: C7 1.40, C9 1.39, H22 1.09
C9: C8 1.39, C10 1.40, H23 1.08
C10: C9 1.40, C11 1.51, C12 1.40
C11: C10 1.51, H24 1.09, H25 1.09, H26 1.09
C12: C10 1.40, C13 1.38, H27 1.09
C13: C7 1.40, C12 1.38, H28 1.08

Double bonds: N3=C4, C5=C6
Aromatic bonds: C7:C8, C7:C13, C8:C9, C9:C10, C10:C12, C12:C13

SMILES: CC/N=C\C=C\c1ccc(C)cc1

atom x y z
O1 0.59 -0.82 -2.67
C2 0.31 0.23 -2.12
C3 0.12 1.50 -2.92
C4 0.51 1.33 -4.37
Cl5 0.24 2.86 -5.25
C6 0.14 0.34 -0.63
C7 0.05 -1.02 0.07
O8 1.25 -1.75 -0.12
C9 -0.19 -0.85 1.55
C10 -1.45 -0.43 2.00
C11 -1.69 -0.23 3.35
C12 -0.66 -0.45 4.24
F13 -0.89 -0.26 5.55
C14 0.59 -0.87 3.83
C15 0.82 -1.06 2.47
H16 -0.93 1.79 -2.84
H17 0.69 2.30 -2.45
H18 -0.08 0.56 -4.85
H19 1.56 1.08 -4.47
H20 -0.75 0.94 -0.41
H21 0.99 0.89 -0.23
H22 -0.79 -1.58 -0.36
H23 1.33 -1.88 -1.07
H24 -2.25 -0.28 1.29
H25 -2.66 0.09 3.71
H26 1.37 -1.03 4.57
H27 1.79 -1.40 2.13

Bonds of each atom but hydrogen, with their lengths:
O1: C2 1.22
C2: O1 1.22, C3 1.51, C6 1.50
C3: C2 1.51, C4 1.51, H16 1.09, H17 1.09
C4: C3 1.51, Cl5 1.79, H18 1.08, H19 1.08
Cl5: C4 1.79
C6: C2 1.50, C7 1.53, H20 1.10, H21 1.09
C7: C6 1.53, O8 1.42, C9 1.51, H22 1.10
O8: C7 1.42, H23 0.96
C9: C7 1.51, C10 1.40, C15 1.38
C10: C9 1.40, C11 1.39, H24 1.08
C11: C10 1.39, C12 1.38, H25 1.08
C12: C11 1.38, F13 1.34, C14 1.38
F13: C12 1.34
C14: C12 1.38, C15 1.39, H26 1.09
C15: C9 1.38, C14 1.39, H27 1.08

Double bond: O1=C2
Aromatic bonds: C9:C10, C9:C15, C10:C11, C11:C12, C12:C14, C14:C15

SMILES: O=C(CCCl)C[C@@H](O)c1ccc(F)cc1